**Tautomeric equilibria (calculated, isolated molecules, 298.15 K, ±0.5 kcal/mol)**

tautomer A	tautomer B	ΔH (A to B) (kcal/mol)	ΔG (A to B) (kcal/mol)
CC(=O)OC1CCC(=O)C(Cl)C1	C=C(O)OC1CC=C(O)C(Cl)C1	34.5	35.1
CC(=O)OC1CCC(=O)C(Cl)C1	C=C(O)OC1CCC(O)=C(Cl)C1	30.9	31.8
CC(=O)OC1CCC(=O)C(Cl)C1	CC(=O)OC1CC=C(O)C(Cl)C1	7.6	7.8
CC(=O)OC1CCC(=O)C(Cl)C1	CC(=O)OC1CCC(O)=C(Cl)C1	4.4	4.7